**Calculated enthalpies of isomers (isolated molecules, 298.15 K)**

C10H20BN7O3 (±0.3 kcal/mol)

| isomer | relative enthalpy (kcal/mol) |
| --- | --- |
| C[C@H]1CNC[C@H](CN)[C@@]1(B(O)O)N(C)C(=O)n1ncnn1 | 10.8 |
| C[C@H]1CNC[C@@H](CN)[C@]1(B(O)O)N(C)C(=O)n1ncnn1 | 0.0 |

C9H10O2S (±0.2 kcal/mol)

| isomer | relative enthalpy (kcal/mol) |
| --- | --- |
| C[S@](=O)c1ccc([C@@H]2CO2)cc1 | 0.1 |
| C[S@](=O)c1ccc([C@H]2CO2)cc1 | 0.0 |

C14H22N4O3S (±0.9 kcal/mol)

| isomer | relative enthalpy (kcal/mol) |
| --- | --- |
| COc1cnnc(S[C@H]2CCC[C@H](/C=N/O)CC[C@H]2OC)n1 | 10.3 |
| NC(=O)[C@]12OCC[C@]1(/C=C/[C@H]1CCNN1)C[C@@H](/C=N/O)CS2 | 0.0 |

C8H20OSi2 (±0.2 kcal/mol)

| isomer | relative enthalpy (kcal/mol) |
| --- | --- |
| C[Si](C)(C)/C=C/O[Si](C)(C)C | 0.0 |
| C[Si](C)(C)/C=C\O[Si](C)(C)C | 0.0 |

C11H21BrO3 (±0.2 kcal/mol)

| isomer | relative enthalpy (kcal/mol) |
| --- | --- |
| CC[C@](O)(Br)[C@@H]1COCCCC[C@H]1OC | 3.4 |
| CC[C@](O)(Br)[C@H]1COCCCC[C@H]1OC | 2.2 |
| CC[C@](O)(Br)[C@H]1COCCCC[C@@H]1OC | 1.1 |
| CC[C@](O)(Br)[C@@H]1COCCCC[C@@H]1OC | 0.0 |

C9H11N3O (±0.2 kcal/mol)

| isomer | relative enthalpy (kcal/mol) |
| --- | --- |
| c1nnc2c(n1)[C@H]1OCCCC[C@H]21 | 6.4 |
| c1nnc2c(n1)[C@H]1OCCCC[C@@H]21 | 0.0 |